Electron affinities of radicals (computed, gas phase, 298.15 K, ±2 kJ/mol)

{"radical": "[NH]Cc1coc(CN)n1", "anion": "[NH-]Cc1coc(CN)n1", "electron_affinity_kj_per_mol": 90.6}
{"radical": "[NH]Cc1nc(CN)co1", "anion": "[NH-]Cc1nc(CN)co1", "electron_affinity_kj_per_mol": 114.7}
{"radical": "[CH2]S(=O)(=O)c1conn1", "anion": "[CH2-]S(=O)(=O)c1conn1", "electron_affinity_kj_per_mol": 273.9}
{"radical": "[C]#CCC=C=O", "anion": "[C-]#CCC=C=O", "electron_affinity_kj_per_mol": 299.4}